Electron affinities of radicals (calculated, gas phase, 298.15 K, ±2 kJ/mol)

radical,anion,electron affinity (kJ/mol)
[CH2]C(=O)Oc1cc(Br)cc(C(C)=O)n1,[CH2-]C(=O)Oc1cc(Br)cc(C(C)=O)n1,260.4
[CH2]C(=O)c1cc(Br)cc(OC(C)=O)n1,[CH2-]C(=O)c1cc(Br)cc(OC(C)=O)n1,238.5
[C]#CCC(=O)c1cccc(C(=O)O)c1,[C-]#CCC(=O)c1cccc(C(=O)O)c1,334.1
C#C[CH]C(=O)c1cccc(C(=O)O)c1,C#C[CH-]C(=O)c1cccc(C(=O)O)c1,240.8
C#CCC(=O)c1cccc(C([O])=O)c1,C#CCC(=O)c1cccc(C(=O)[O-])c1,381.2